Electron affinities of radicals (calculated, isolated molecules, 298.15 K, from a machine-learned potential, ±0.5 kcal/mol):

radical,anion,electron affinity (kcal/mol)
O=C([CH]C(F)(F)F)C=CCC(F)(F)F,O=C(C=CCC(F)(F)F)[CH-]C(F)(F)F,72.3
[NH]CC=Cc1cccc(Br)c1,[NH-]CC=Cc1cccc(Br)c1,30.5
N#Cc1ccc(C[C](C=O)C2CC2)cc1,N#Cc1ccc(C[C-](C=O)C2CC2)cc1,51.5
[NH]C(=O)C(N)C(=O)OCC(=O)O,[NH-]C(=O)C(N)C(=O)OCC(=O)O,95.4
N[C](C(N)=O)C(=O)OCC(=O)O,NC(=O)[C-](N)C(=O)OCC(=O)O,53.8
[NH]C(C(N)=O)C(=O)OCC(=O)O,[NH-]C(C(N)=O)C(=O)OCC(=O)O,54.6
NC(=O)C(N)C(=O)O[CH]C(=O)O,NC(=O)C(N)C(=O)O[CH-]C(=O)O,51.0
NC(=O)C(N)C(=O)OCC([O])=O,NC(=O)C(N)C(=O)OCC(=O)[O-],101.4